A distorted molecule, computed positions (Å) and forces (eV/Å, ±0.009). Atoms in the order of the SMILES, hydrogens last

# C=C/C(Cc1ccc(C#N)cc1)=N/C

Energy above the relaxed shape: 0.686 eV

atom x y z Fx Fy Fz
C1 -2.036 1.957 -1.097 -0.008 -0.006 -0.022
C2 -1.900 1.986 0.232 0.012 0.014 0.029
C3 -1.508 0.844 1.069 -0.053 -0.055 0.003
C4 -1.292 -0.496 0.400 -0.025 0.211 0.180
C5 0.039 -0.601 -0.308 -1.054 -1.532 -1.551
C6 1.159 0.099 0.141 -0.040 -0.312 -0.379
C7 2.382 -0.030 -0.503 0.009 0.033 0.046
C8 2.497 -0.866 -1.613 -0.406 -0.006 0.141
C9 3.758 -0.998 -2.283 -0.110 -0.043 -0.003
N10 4.777 -1.107 -2.823 0.049 0.004 -0.018
C11 1.384 -1.569 -2.075 -2.452 -0.657 0.130
C12 0.065 -1.498 -1.466 9.077 5.602 3.661
N13 -1.358 1.081 2.318 0.025 0.018 0.040
C14 -0.945 0.004 3.205 0.027 0.015 -0.032
H15 -2.313 2.847 -1.643 0.000 -0.005 0.003
H16 -1.866 1.060 -1.676 0.004 0.011 0.004
H17 -2.056 2.903 0.785 -0.006 0.003 -0.008
H18 -1.366 -1.290 1.142 -0.006 -0.018 0.030
H19 -2.092 -0.667 -0.320 0.002 0.010 0.014
H20 1.072 0.763 0.990 -0.063 -0.021 -0.010
H21 3.246 0.518 -0.154 -0.003 -0.003 -0.002
H22 1.475 -2.210 -2.940 0.236 0.005 -0.083
H23 -0.695 -1.976 -1.785 -5.177 -3.258 -2.181
H24 -0.101 -0.573 2.815 -0.023 0.008 0.007
H25 -1.774 -0.683 3.386 -0.010 -0.008 0.005
H26 -0.654 0.436 4.158 -0.003 -0.007 -0.002